# Conformers (computed, isolated molecules, atoms numbered as in the SMILES, hydrogens last, from a machine-learned potential, ±0.1 kcal/mol)

## O=C[C@H](CCCl)OC(F)(F)F

conformer: shape, energy above the lowest (kcal/mol)
1: O1-C2-C3-C4 -49°; C2-C3-C4-C5 173°; C3-C4-C5-Cl6 -65°; C2-C3-O7-C8 -98°; C3-O7-C8-F9 -65°, 0.00
2: O1-C2-C3-C4 -68°; C2-C3-C4-C5 174°; C3-C4-C5-Cl6 179°; C2-C3-O7-C8 -90°; C3-O7-C8-F9 -66°, 1.14
3: O1-C2-C3-C4 -19°; C2-C3-C4-C5 74°; C3-C4-C5-Cl6 63°; C2-C3-O7-C8 -112°; C3-O7-C8-F9 -60°, 1.19
4: O1-C2-C3-C4 -80°; C2-C3-C4-C5 69°; C3-C4-C5-Cl6 179°; C2-C3-O7-C8 -85°; C3-O7-C8-F9 175°, 1.97

## CSc1cc2cncnc2o1

1: C1-S2-C3-C4 -137°, 0.00
2: C1-S2-C3-C4 -180°, 0.77

## Cc1nncn1Cc1coc(CN)c1F

1: C5-N6-C7-C8 -90°; N6-C7-C8-C9 4°; O10-C11-C12-N13 -66°; C11-C12-N13-H25 60°, 0.00
2: C5-N6-C7-C8 -92°; N6-C7-C8-C9 -108°; O10-C11-C12-N13 70°; C11-C12-N13-H25 58°, 0.44
3: C5-N6-C7-C8 -94°; N6-C7-C8-C9 -109°; O10-C11-C12-N13 -64°; C11-C12-N13-H25 59°, 0.55
4: C5-N6-C7-C8 -68°; N6-C7-C8-C9 111°; O10-C11-C12-N13 67°; C11-C12-N13-H25 57°, 0.71
5: C5-N6-C7-C8 -93°; N6-C7-C8-C9 -109°; O10-C11-C12-N13 -65°; C11-C12-N13-H25 179°, 1.43

## CNc1ccc(SC[C@](C)([C@@H](S)O[C@H](C)C(C)=O)P(C)C)c(N)c1

1: C1-N2-C3-C4 18°; C5-C6-S7-C8 -62°; C6-S7-C8-C9 -82°; S7-C8-C9-C10 61°; C8-C9-C11-S12 173°, 0.00
2: C1-N2-C3-C4 -16°; C5-C6-S7-C8 -68°; C6-S7-C8-C9 -88°; S7-C8-C9-C10 -180°; C8-C9-C11-S12 63°, 0.53
3: C1-N2-C3-C4 165°; C5-C6-S7-C8 -106°; C6-S7-C8-C9 170°; S7-C8-C9-C10 178°; C8-C9-C11-S12 58°, 2.31
4: C1-N2-C3-C4 -164°; C5-C6-S7-C8 -76°; C6-S7-C8-C9 -87°; S7-C8-C9-C10 73°; C8-C9-C11-S12 -37°; hydrogen bond N23-H···O13 2.13 Å, 3.46
5: C1-N2-C3-C4 168°; C5-C6-S7-C8 -105°; C6-S7-C8-C9 60°; S7-C8-C9-C10 45°; C8-C9-C11-S12 145°, 3.93

## CNc1ccc(SC[C@](C)([C@@H](S)O[C@@H](C)C(C)=O)P(C)C)c(N)c1

1: C1-N2-C3-C4 -18°; C5-C6-S7-C8 -65°; C6-S7-C8-C9 -83°; S7-C8-C9-C10 55°; C8-C9-C11-S12 169°, 0.00
2: C1-N2-C3-C4 -18°; C5-C6-S7-C8 -62°; C6-S7-C8-C9 -99°; S7-C8-C9-C10 -61°; C8-C9-C11-S12 48°, 3.29
3: C1-N2-C3-C4 165°; C5-C6-S7-C8 -103°; C6-S7-C8-C9 165°; S7-C8-C9-C10 -55°; C8-C9-C11-S12 -68°, 4.32
4: C1-N2-C3-C4 164°; C5-C6-S7-C8 -115°; C6-S7-C8-C9 87°; S7-C8-C9-C10 -62°; C8-C9-C11-S12 48°, 5.49
5: C1-N2-C3-C4 -18°; C5-C6-S7-C8 -45°; C6-S7-C8-C9 -85°; S7-C8-C9-C10 -54°; C8-C9-C11-S12 -59°, 7.29

## CS[C@H]1ONCC[C@H](S[C@H](O)n2cnnc2C)[C@@H]1C[Si](C)(C)C

1: C1-S2-C3-O4 62°; C7-C8-S9-C10 59°; C8-S9-C10-O11 171°; S9-C10-O11-H35 -56°; S9-C10-N12-C13 42°, 0.00
2: C1-S2-C3-O4 72°; C7-C8-S9-C10 101°; C8-S9-C10-O11 66°; S9-C10-O11-H35 30°; S9-C10-N12-C13 -66°, 0.80
3: C1-S2-C3-O4 68°; C7-C8-S9-C10 111°; C8-S9-C10-O11 -65°; S9-C10-O11-H35 173°; S9-C10-N12-C13 78°, 0.82
4: C1-S2-C3-O4 73°; C7-C8-S9-C10 168°; C8-S9-C10-O11 -152°; S9-C10-O11-H35 -167°; S9-C10-N12-C13 -133°, 3.28
5: C1-S2-C3-O4 64°; C7-C8-S9-C10 97°; C8-S9-C10-O11 -59°; S9-C10-O11-H35 68°; S9-C10-N12-C13 -106°, 3.43